## Geometry (calculated, isolated molecules, Å, at the energy minimum)

31
C11H16O4
C 0.857 2.686 -2.346
H 2.939 -0.729 -0.817
C 0.320 -2.161 0.213
H -2.421 -0.817 -0.787
O 1.686 0.584 -1.674
H 0.082 3.435 -2.245
H -2.116 -1.046 3.999
C 1.916 -0.390 -0.654
O -2.028 -2.085 1.691
H 0.844 -2.584 2.241
H 0.850 -1.915 -1.789
O -0.680 0.975 0.852
O -0.573 1.075 -1.402
C 0.348 -1.797 1.661
C 0.783 1.575 -1.349
H 0.898 -0.878 1.855
C 1.792 2.784 -3.286
H 1.864 0.084 0.327
H 0.947 1.933 -0.330
H -0.375 -1.341 4.267
C -1.121 -0.946 3.577
H -3.054 0.765 -1.253
H -0.895 0.107 3.409
H -3.108 0.228 0.457
C -1.182 0.793 -0.232
H 1.797 3.616 -3.973
H 2.560 2.032 -3.385
C -2.542 0.217 -0.467
H -0.317 -2.999 -0.039
C -1.045 -1.653 2.253
C 0.974 -1.548 -0.776

Structure: C=C[C@H](OC/C=C\CC(C)=O)OC(C)=O